Computed reaction energies (isolated molecules, 298.15 K, ±0.5 to 1.1 kcal/mol)

| reaction | type | ΔH (kcal/mol) | Gibbs energy of reaction (kcal/mol) |
| --- | --- | --- | --- |
| O=S(=O)(c1ccon1)C12CCCC(Cl)C1CCNC2 + hydrogen chloride, Cl -> O=S(=O)(c1ccon1)C12CCCCC1CCNC2 + chlorine, ClCl | reverse of the chlorination of a saturated carbon | 31.5 | 31.0 |
| O=[N+]([O-])c1conc1S(=O)(=O)C12CCCCC1CCNC2 + water, O -> O=S(=O)(c1ccon1)C12CCCCC1CCNC2 + nitric acid, O[N+](=O)[O-] | reverse of the nitration of the aromatic ring with nitric acid | 18.7 | 16.6 |
| O=[N+]([O-])c1cc(S(=O)(=O)C23CCCCC2CCNC3)no1 + water, O -> O=S(=O)(c1ccon1)C12CCCCC1CCNC2 + nitric acid, O[N+](=O)[O-] | reverse of the nitration of the aromatic ring with nitric acid | 18.8 | 17.4 |
| O=S(=O)(c1ccon1)C12CNCCC1CCC(Cl)C2 + hydrogen chloride, Cl -> O=S(=O)(c1ccon1)C12CCCCC1CCNC2 + chlorine, ClCl | reverse of the chlorination of a saturated carbon | 31.2 | 30.9 |
| O=S(=O)(c1cc(Cl)on1)C12CCCCC1CCNC2 + hydrogen chloride, Cl -> O=S(=O)(c1ccon1)C12CCCCC1CCNC2 + chlorine, ClCl | reverse of the chlorination of the aromatic ring | 26.5 | 26.0 |
| O=S(=O)(c1nocc1Cl)C12CCCCC1CCNC2 + hydrogen chloride, Cl -> O=S(=O)(c1ccon1)C12CCCCC1CCNC2 + chlorine, ClCl | reverse of the chlorination of the aromatic ring | 23.1 | 22.4 |
| NC(=O)C=CCSCCl + hydrogen chloride, Cl -> CSCC=CC(N)=O + chlorine, ClCl | reverse of the chlorination of a saturated carbon | 26.3 | 24.8 |
| CSCC1CC=CCC1C(N)=O -> CSCC=CC(N)=O + 1,3-butadiene, C=CC=C | reverse of the Diels-Alder reaction with 1,3-butadiene | 39.3 | 23.5 |
| CSCCC(O)C(N)=O -> CSCC=CC(N)=O + water, O | reverse of the addition of water to the C=C bond | 11.7 | -0.9 |
| CSCC(Br)CC(N)=O -> CSCC=CC(N)=O + hydrogen bromide, Br | reverse of the addition of hydrogen bromide to the C=C bond | 16.8 | 4.8 |
| CSCCCC(N)=O -> CSCC=CC(N)=O + hydrogen, [H][H] | reverse of the hydrogenation of the C=C bond | 28.3 | 18.2 |
| CSC(Cl)C=CC(N)=O + hydrogen chloride, Cl -> CSCC=CC(N)=O + chlorine, ClCl | reverse of the chlorination of a saturated carbon | 27.6 | 26.9 |
| C=CCSC + acetamide, CC(N)=O -> CSCC=CC(N)=O + methane, C | reverse of the exchange of groups with methane | -5.2 | -2.3 |
| CSCCC(Cl)C(N)=O -> CSCC=CC(N)=O + hydrogen chloride, Cl | reverse of the addition of hydrogen chloride to the C=C bond | 13.7 | 2.1 |
| CC(C)c1cnc(N)c(Cl)c1 + hydrogen chloride, Cl -> CC(C)c1ccc(N)nc1 + chlorine, ClCl | reverse of the chlorination of the aromatic ring | 30.1 | 29.5 |
| CC(C)c1cnc(N)cc1Cl + hydrogen chloride, Cl -> CC(C)c1ccc(N)nc1 + chlorine, ClCl | reverse of the chlorination of the aromatic ring | 29.4 | 28.5 |
| propane, CCC + Cc1ccc(N)nc1 -> CC(C)c1ccc(N)nc1 + methane, C | reverse of the exchange of groups with methane | -3.9 | -1.6 |
| CC(C)(Cl)c1ccc(N)nc1 + hydrogen chloride, Cl -> CC(C)c1ccc(N)nc1 + chlorine, ClCl | reverse of the chlorination of a saturated carbon | 31.5 | 30.4 |
| ethane, CC + CCc1ccc(N)nc1 -> CC(C)c1ccc(N)nc1 + methane, C | reverse of the exchange of groups with methane | -4.0 | -2.8 |
| CC(C)c1cnc(N)c([N+](=O)[O-])c1 + water, O -> CC(C)c1ccc(N)nc1 + nitric acid, O[N+](=O)[O-] | reverse of the nitration of the aromatic ring with nitric acid | 31.6 | 30.4 |
| CC(CCl)c1ccc(N)nc1 + hydrogen chloride, Cl -> CC(C)c1ccc(N)nc1 + chlorine, ClCl | reverse of the chlorination of a saturated carbon | 28.8 | 28.4 |
| CC(C)c1ccc(N)nc1[N+](=O)[O-] + water, O -> CC(C)c1ccc(N)nc1 + nitric acid, O[N+](=O)[O-] | reverse of the nitration of the aromatic ring with nitric acid | 28.2 | 26.9 |